Calculated positions (Å), relaxed positions (Å), forces (eV/Å, ±0.009) and work on the way back, half of force times distance (eV), distorted molecules. Atoms in the order of the SMILES, hydrogens last

**C#C/C=N\OC(=O)C[S@](C)=O**

| atom | x (Å) | y (Å) | z (Å) | x0 (Å) | y0 (Å) | z0 (Å) | Fx (eV/Å) | Fy (eV/Å) | Fz (eV/Å) | work (eV) |
| --- | --- | --- | --- | --- | --- | --- | --- | --- | --- | --- |
| C1 | 0.260 | -3.187 | 2.854 | 0.260 | -3.187 | 2.854 | -0.016 | 0.006 | -0.050 | 0.000 |
| C2 | -0.105 | -3.176 | 1.704 | -0.105 | -3.176 | 1.704 | 0.010 | -0.012 | 0.029 | 0.000 |
| C3 | -0.555 | -3.227 | 0.354 | -0.555 | -3.227 | 0.354 | 0.009 | 0.046 | -0.010 | 0.000 |
| N4 | -0.467 | -2.293 | -0.521 | -0.467 | -2.293 | -0.521 | -0.002 | -0.041 | 0.029 | 0.000 |
| O5 | 0.145 | -1.166 | 0.055 | 0.145 | -1.166 | 0.055 | -0.018 | -0.015 | 0.008 | 0.000 |
| C6 | 0.326 | -0.158 | -0.853 | 0.326 | -0.158 | -0.853 | 0.043 | 0.037 | 0.050 | 0.000 |
| O7 | 0.058 | -0.216 | -2.014 | 0.058 | -0.216 | -2.014 | 0.002 | -0.061 | -0.038 | 0.000 |
| C8 | 0.874 | 1.042 | -0.137 | 0.874 | 1.042 | -0.137 | 0.211 | -0.380 | 0.675 | 0.000 |
| S9 | -0.458 | 2.240 | 0.242 | -0.458 | 2.240 | 0.242 | 0.746 | -0.618 | 0.203 | 0.000 |
| C10 | -0.491 | 2.711 | -1.435 | -0.652 | 2.856 | -1.429 | -5.249 | 4.609 | 1.338 | 0.761 |
| O11 | 0.193 | 3.312 | 1.022 | 0.193 | 3.312 | 1.022 | -0.152 | -0.034 | -0.176 | 0.000 |
| H12 | 0.586 | -3.182 | 3.865 | 0.586 | -3.182 | 3.865 | 0.003 | 0.001 | 0.011 | 0.000 |
| H13 | -1.026 | -4.129 | -0.010 | -1.026 | -4.129 | -0.010 | -0.004 | -0.013 | -0.004 | 0.000 |
| H14 | 1.614 | 1.551 | -0.750 | 1.614 | 1.551 | -0.750 | -0.043 | 0.021 | 0.039 | 0.000 |
| H15 | 1.284 | 0.781 | 0.835 | 1.284 | 0.781 | 0.835 | 0.103 | -0.128 | -0.057 | 0.000 |
| H16 | 0.278 | 3.341 | -1.717 | 0.278 | 3.341 | -1.717 | 2.032 | 0.615 | -0.610 | 0.000 |
| H17 | -0.891 | 2.031 | -2.097 | -0.891 | 2.031 | -2.097 | -0.185 | -1.811 | -1.345 | 0.000 |
| H18 | -1.462 | 3.580 | -1.402 | -1.462 | 3.580 | -1.402 | 2.513 | -2.223 | -0.092 | 0.000 |

Sum of the work: 0.761 eV. Energy above the relaxed shape: 0.917 eV

**CC#C[C@H](C[Si](C)(C)C)C(=O)O**

| atom | x (Å) | y (Å) | z (Å) | x0 (Å) | y0 (Å) | z0 (Å) | Fx (eV/Å) | Fy (eV/Å) | Fz (eV/Å) | work (eV) |
| --- | --- | --- | --- | --- | --- | --- | --- | --- | --- | --- |
| C1 | -2.664 | 2.787 | 0.091 | -2.694 | 2.778 | 0.082 | -4.209 | 0.922 | -0.311 | 0.060 |
| C2 | -1.547 | 2.103 | 0.487 | -1.490 | 2.070 | 0.504 | 7.800 | -4.621 | 2.833 | 0.323 |
| C3 | -0.508 | 1.473 | 0.884 | -0.502 | 1.476 | 0.855 | -4.877 | 3.261 | -2.054 | 0.020 |
| C4 | 0.712 | 0.779 | 1.251 | 0.692 | 0.735 | 1.253 | -1.175 | -1.550 | 0.761 | 0.047 |
| C5 | 0.580 | -0.755 | 0.921 | 0.597 | -0.768 | 0.904 | 1.796 | 0.116 | -0.325 | 0.017 |
| Si6 | 0.333 | -1.181 | -0.898 | 0.364 | -1.160 | -0.929 | 0.681 | 1.181 | -0.624 | 0.033 |
| C7 | 0.992 | -2.852 | -1.210 | 1.001 | -2.895 | -1.205 | 0.093 | -2.650 | -0.258 | 0.057 |
| C8 | 1.369 | 0.034 | -1.929 | 1.356 | 0.054 | -1.946 | -2.358 | 1.080 | 0.092 | 0.025 |
| C9 | -1.431 | -1.096 | -1.436 | -1.437 | -1.084 | -1.413 | -0.454 | 0.176 | 1.973 | 0.025 |
| C10 | 0.954 | 0.863 | 2.749 | 0.942 | 0.861 | 2.743 | -0.764 | 0.520 | -0.296 | 0.005 |
| O11 | 0.129 | 1.042 | 3.605 | 0.117 | 1.045 | 3.595 | -0.147 | -0.126 | -0.020 | 0.001 |
| O12 | 2.238 | 0.698 | 3.007 | 2.252 | 0.677 | 3.020 | 1.405 | -0.279 | 2.657 | 0.030 |
| H13 | -2.491 | 3.823 | -0.128 | -2.477 | 3.826 | -0.119 | 0.117 | 0.624 | 0.216 | 0.003 |
| H14 | -3.504 | 2.675 | 0.844 | -3.457 | 2.730 | 0.857 | 0.962 | 0.420 | -0.614 | 0.030 |
| H15 | -3.108 | 2.388 | -0.818 | -3.102 | 2.335 | -0.825 | 0.098 | -0.261 | -0.280 | 0.008 |
| H16 | 1.553 | 1.165 | 0.740 | 1.563 | 1.153 | 0.744 | 0.867 | 0.483 | -0.536 | 0.000 |
| H17 | -0.203 | -1.175 | 1.497 | -0.223 | -1.210 | 1.477 | -0.963 | -0.340 | 0.710 | 0.008 |
| H18 | 1.520 | -1.291 | 1.255 | 1.518 | -1.253 | 1.241 | -0.794 | 0.646 | -0.313 | 0.015 |
| H19 | 0.860 | -3.228 | -2.270 | 0.881 | -3.195 | -2.247 | 0.065 | 0.659 | 1.014 | 0.023 |
| H20 | 2.067 | -2.989 | -0.976 | 2.060 | -2.974 | -0.954 | -0.514 | 0.273 | -0.070 | 0.003 |
| H21 | 0.454 | -3.631 | -0.583 | 0.459 | -3.616 | -0.590 | 0.516 | 0.837 | -0.557 | 0.010 |
| H22 | 1.312 | -0.181 | -2.983 | 1.285 | -0.188 | -3.007 | -0.220 | -0.319 | -0.492 | 0.010 |
| H23 | 0.944 | 1.084 | -1.837 | 0.985 | 1.072 | -1.811 | 0.658 | -1.095 | 0.097 | 0.021 |
| H24 | 2.390 | 0.020 | -1.704 | 2.412 | 0.038 | -1.671 | 1.561 | 0.145 | 0.650 | 0.029 |
| H25 | -1.575 | -1.380 | -2.431 | -1.569 | -1.383 | -2.454 | -0.110 | -0.487 | -1.635 | 0.019 |
| H26 | -2.049 | -1.759 | -0.803 | -2.035 | -1.757 | -0.796 | 0.211 | 0.247 | -0.255 | 0.001 |
| H27 | -1.816 | -0.087 | -1.304 | -1.832 | -0.077 | -1.290 | -0.034 | 0.093 | 0.012 | 0.001 |
| H28 | 2.324 | 0.696 | 4.028 | 2.331 | 0.712 | 3.981 | -0.214 | 0.042 | -2.375 | 0.055 |

Sum of the work: 0.880 eV. Energy above the relaxed shape: 0.887 eV